## Isomers (calculated, gas phase, 298.15 K)

### C12H10FN (±0.2 kcal/mol)

isomer: relative enthalpy (kcal/mol)
N#CC/C=C\C=C\c1ccc(F)cc1: 2.1
N#CC/C=C/C=C/c1ccc(F)cc1: 0.0
N#CC/C=C\C=C/c1ccc(F)cc1: 4.5
N#CC/C=C/C=C\c1ccc(F)cc1: 2.3

### C14H15F (±0.7 kcal/mol)

Cc1cc2ccccc2c(F)c1C(C)C: 0.7
CC(C)(C)c1cccc2ccc(F)cc12: 5.6
CC(C)(C)c1ccc2cccc(F)c2c1: 0.0
C=CC/C=C(\c1ccc(F)cc1)C1CC1: 57.5
Fc1ccc(CC=C=CC2CCC2)cc1: 67.3
CC#C[C@@H]1CC[C@H](c2ccc(F)cc2)C1: 46.2
CC/C=C/C=C/C=C/c1ccc(F)cc1: 39.1
C#C[C@@H]1C[C@@H](c2ccccc2)CC[C@H]1F: 42.5

### C9H17NO2 (±0.5 kcal/mol)

CC(C)(C)[C@@H]1CO[C@@H](C(N)=O)C1: 1.1
COC[C@@H]1CC[C@@H](N(C)C)C1=O: 38.9
CC(=O)N[C@@H]1CO[C@@H](C(C)C)C1: 5.3
CC(C)(C)[C@@H]1C[C@H](C(N)=O)CO1: 0.0
CC(=O)N[C@@H]1C[C@@H](C(C)C)CO1: 3.8
CO[C@@H]1C[C@@H](N(C)C)CCC1=O: 35.7

### C13H22ClNO4S (±0.3 kcal/mol)

CC(=O)[C@@H]1CC[C@@H](S(N)(=O)=O)[C@@H](Cl)[C@H]2CCCO[C@H]2C1: 2.0
CC(=O)[C@@H]1CC[C@@H](S(N)(=O)=O)[C@@H](Cl)[C@@H]2CCCO[C@@H]2C1: 0.0
CC(=O)[C@@H]1CC[C@@H](S(N)(=O)=O)[C@H](Cl)[C@H]2CCCO[C@@H]2C1: 3.3
CC(=O)[C@@H]1CC[C@@H](S(N)(=O)=O)[C@H](Cl)[C@H]2CCCO[C@H]2C1: 4.7

### C5H9BO5 (±0.5 kcal/mol)

O=C(CCO)C(=O)CB(O)O: 0.0
COCC(=O)C(=O)CB(O)O: 14.4

### C15H20O (±0.3 kcal/mol)

C=CO[C@@H](/C=C/c1ccccc1)C(C)(C)C: 0.0
C=CO[C@@H](/C=C\c1ccccc1)C(C)(C)C: 2.0

### C7H8O2S (±0.5 kcal/mol)

C#CCC(=O)/C=C/[S@@](C)=O: 88.9
C[C@@H](C(=O)O)c1cccs1: 3.4
OC/C(O)=C/c1cccs1: 30.3
C=C/C=C(\S)C(=O)[C@@H]1CO1: 68.9
CCc1ccc(C(=O)O)s1: 0.0

### C4H5N3O2S2 (±0.5 kcal/mol)

CS(=O)(=O)c1nnncc1S: 46.7
CSc1[nH]nnc1SC(=O)O: 2.0
NS(=O)(=O)c1nccnc1S: 2.7
NC(=O)c1snnc1SCO: 0.0
C=C(c1ncns1)S(N)(=O)=O: 3.9
NS(=O)(=O)/C=C/c1ncns1: 4.0